## Computed geometry (gas phase, Å, at the energy minimum)

20
C3H9NO4S3
S -1.3455 -2.7071 0.5837
O 1.5049 -0.6255 -0.8247
H 0.9829 -0.7580 1.2494
H 2.3470 1.6292 -2.2822
H -1.4519 -0.3519 -0.7915
N 0.0894 -0.5740 1.6924
O -1.8807 0.8941 1.6787
C -0.7193 -1.7374 1.9946
C -0.8336 0.5335 -0.6467
S 0.6525 0.2389 -1.5972
O 0.2181 -0.1717 -2.8961
S -0.5820 0.7798 1.1060
H -1.3370 1.4194 -1.0315
O 0.3903 1.8162 1.2217
H -0.1296 -2.3830 2.6371
H 1.6362 2.1873 -0.7303
C 1.4293 1.8117 -1.7274
H 0.7766 2.4781 -2.2841
H -1.6021 -1.4127 2.5367
H -0.1456 -3.0669 0.1113

Structure: CS(=O)(=O)CS(=O)(=O)NCS

19
C5H7N3O2S2
C -0.9704 -2.2750 -1.0774
H -1.1209 2.4340 -0.4469
O 1.0935 2.7949 0.6972
N 1.1071 -0.9407 -0.3231
C 1.1381 0.1860 0.6014
H -0.5086 0.9033 1.8750
H 1.5761 -0.7824 -1.2018
S -2.5080 -2.3744 -0.3040
O 1.8906 1.6692 -1.3905
H -0.7462 -2.8141 -1.9819
H 0.3263 -0.5237 2.4858
N -0.5277 1.7345 -0.8665
N -2.1470 -1.3508 0.9476
S 0.9977 1.7537 -0.2751
H 2.1042 0.2722 1.0973
H -0.5533 1.7258 -1.8746
C -0.2014 -1.4336 -0.3336
C -0.0348 -0.0309 1.5834
C -0.9155 -0.9479 0.7876

Structure: NS(=O)(=O)[C@H]1Cc2nscc2N1

22
C7H12BrNO
Br -1.5354 -3.5481 0.9795
C -2.1780 -0.0901 0.9219
H -2.3151 0.3283 -0.0758
O -0.7946 -0.3017 1.1847
H -1.7155 -1.9096 -0.8691
H 2.8428 -0.3074 1.0823
H 0.2088 2.3782 0.2209
H 2.6739 1.9159 0.1841
H -0.8748 2.1701 -1.9389
H -2.5104 0.6306 1.6613
C -0.8514 -2.2535 -0.3107
H 2.4533 0.7563 -1.1275
H 0.5187 1.1210 -2.5532
C 0.6864 1.8066 -0.5684
H 1.3572 0.4249 1.7044
H -0.1617 -2.7861 -0.9505
H -2.7521 -1.0087 1.0325
C 1.9938 1.1666 -0.2273
N 1.1416 -1.0765 0.2123
C 0.0749 1.6906 -1.7470
C 1.8497 0.0442 0.8082
C -0.1118 -1.1517 0.3764

Structure: C=CCC/N=C(/CBr)OC